## Geometry, calculated (isolated molecules, Å, at the energy minimum)

### CC(=O)O[C@@H]1CO[C@@H](C(F)(F)F)C1, C7H9F3O3

22
C7H9F3O3
O 1.752 2.205 -1.178
C -0.249 0.587 -0.603
F -3.038 -2.333 0.835
H 0.466 1.741 1.112
H 4.075 1.188 -1.543
C -2.435 -1.347 1.516
C -1.167 -0.620 -0.549
H 3.314 -0.326 -2.096
H -1.297 1.748 0.868
F -3.237 -0.278 1.470
C 2.007 1.031 -1.104
H -0.470 -1.955 1.052
C -1.072 -1.056 0.921
H -0.859 -1.400 -1.238
F -2.349 -1.730 2.787
O 1.081 0.089 -0.826
H 3.656 -0.101 -0.388
O -0.468 0.001 1.640
H -0.501 1.307 -1.377
C -0.386 1.148 0.797
H -2.182 -0.312 -0.795
C 3.358 0.413 -1.299

Rotational constants (GHz): 2.162, 0.374, 0.366

### CC(=O)O[C@@H]1CO[C@H](C(F)(F)F)C1, C7H9F3O3

22
C7H9F3O3
C 3.171 0.737 -0.757
H -0.742 -1.533 -1.063
O 0.883 0.235 -0.653
H -0.645 1.164 -1.685
C -1.047 -2.015 1.460
H -1.899 1.885 0.235
C -1.676 -0.808 0.794
F 0.277 -2.042 1.324
H 3.324 0.360 0.252
H 3.343 -0.087 -1.447
F -1.534 -3.136 0.907
H -2.214 -0.590 -1.297
H -2.756 -0.909 0.936
O 1.431 2.347 -1.195
C -0.970 1.352 0.461
O -1.195 0.348 1.444
F -1.325 -2.054 2.762
C -0.499 0.600 -0.768
C -1.312 -0.684 -0.697
H 3.858 1.550 -0.964
C 1.763 1.227 -0.900
H -0.238 2.051 0.850

Rotational constants (GHz): 1.546, 0.481, 0.436